## Computed electron affinities of radicals (isolated molecules, 298.15 K, machine-learned potential, ±2 kJ/mol)

radical: anion | electron affinity (kJ/mol)
- [S]c1cnc(Cc2ccccc2)cn1: [S-]c1cnc(Cc2ccccc2)cn1 | 277.0